# Interaction energies, computed (gas phase, molecules kept rigid in the shapes that they have in contact, zero with the same shapes far apart, ±0.4 kJ/mol)

## acetylene (C#C) and chlorobenzene (Clc1ccccc1), C···C

distance (Å): interaction energy (kJ/mol)
3.27: -4.8
3.47: -8.9
3.67: -9.9
3.87: -9.4
4.07: -8.3
4.37: -6.4
4.67: -4.8
5.17: -2.9
5.67: -1.7
6.67: -0.6
7.67: -0.2
9.67: 0.0

## ClCCBr and chloroform (ClC(Cl)Cl), Br···Cl

3.69: -11.7
3.89: -16.9
4.09: -18.1
4.29: -17.2
4.49: -15.4
4.79: -12.2
5.09: -9.2
5.59: -5.5
6.09: -3.1
7.09: -1.0
8.09: -0.3
10.09: 0.0

## aniline (Nc1ccccc1) and ethylene glycol (OCCO), N···H

1.57: -16.6
1.77: -35.2
1.97: -39.3
2.17: -37.0
2.37: -32.3
2.67: -24.7
2.97: -18.3
3.47: -10.9
3.97: -6.6
4.97: -2.6
5.97: -1.1
7.97: -0.3

## S[C@@H]1CS1 and pyridine (c1ccncc1), S···C

3.48: -9.7
3.68: -17.5
3.88: -19.3
4.08: -18.3
4.28: -16.1
4.58: -12.5
4.88: -9.4
5.38: -5.9
5.88: -3.7
6.88: -1.7
7.88: -0.9
9.88: -0.4

## C=C(C)[SiH2]CCl and toluene (Cc1ccccc1), Cl···C

3.30: -13.2
3.50: -22.3
3.70: -24.4
3.90: -23.2
4.10: -20.5
4.40: -16.1
4.70: -12.1
5.20: -7.5
5.70: -4.7
6.70: -2.0
7.70: -1.0
9.70: -0.3

## 2-propanol (CC(C)O) and acetic acid (CC(=O)O), H···O

1.67: -6.7
1.87: -17.1
2.07: -19.4
2.27: -18.2
2.47: -15.8
2.77: -11.9
3.07: -8.6
3.57: -4.9
4.07: -2.8
5.07: -1.0
6.07: -0.4
8.07: -0.1